# Enthalpies of isomers (calculated, gas phase, 298.15 K, ±0.3 kcal/mol)

## C9H12FN2OP

| isomer | ΔH relative to the lowest isomer listed (kcal/mol) |
| --- | --- |
| CP(C)c1ccnc(CF)c1/C=N/O | 0.0 |
| CP(C)c1ccnc(CF)c1/C=N\O | 0.2 |

## C15H24ClNO5

| isomer | ΔH relative to the lowest isomer listed (kcal/mol) |
| --- | --- |
| C[C@@H](CC[C@@H]1C[C@@H](C=O)CCO1)[C@@]1(C(=O)O)CN[C@@H](O)[C@@H]1Cl | 0.0 |
| C[C@@H](CC[C@@H]1C[C@H](C=O)CCO1)[C@@]1(C(=O)O)CN[C@H](O)[C@H]1Cl | 0.3 |
| C[C@@H](CC[C@@H]1C[C@H](C=O)CCO1)[C@]1(C(=O)O)CN[C@@H](O)[C@@H]1Cl | 0.6 |
| C[C@@H](CC[C@@H]1C[C@@H](C=O)CCO1)[C@]1(C(=O)O)CN[C@@H](O)[C@@H]1Cl | 2.9 |

## C9H17FN2O5S3

| isomer | ΔH relative to the lowest isomer listed (kcal/mol) |
| --- | --- |
| NS(=O)(=O)[C@@H](CCO)C[C@]1([N+](=O)[O-])SCCCS[C@H]1F | 0.0 |
| NS(=O)(=O)[C@@H](CCO)C[C@@]1([N+](=O)[O-])SCCCS[C@H]1F | 2.5 |
| NS(=O)(=O)[C@@H](CCO)C[C@@]1([N+](=O)[O-])SCCCS[C@@H]1F | 3.9 |
| NS(=O)(=O)[C@@H](CCO)C[C@]1([N+](=O)[O-])SCCCS[C@@H]1F | 5.4 |

## C12H13FO

| isomer | ΔH relative to the lowest isomer listed (kcal/mol) |
| --- | --- |
| C=CCCO/C=C\c1ccc(F)cc1 | 0.0 |
| C=CCCO/C=C/c1ccc(F)cc1 | 0.2 |

## C7H13N3O4SSi

| isomer | ΔH relative to the lowest isomer listed (kcal/mol) |
| --- | --- |
| C[Si](C)(C)O/N=C\NS(=O)(=O)c1cocn1 | 0.0 |
| C[Si](C)(C)O/N=C/NS(=O)(=O)c1cocn1 | 4.1 |

## C7H9NOS

| isomer | ΔH relative to the lowest isomer listed (kcal/mol) |
| --- | --- |
| CSc1cccc(CO)n1 | 0.0 |
| COc1cccc(SC)n1 | 2.1 |
| CSc1ccncc1CO | 5.8 |
| CSc1cnccc1CO | 6.8 |
| COc1cnccc1SC | 15.2 |